# Calculated geometry and vibrations of CC(=O)C[C@@H](C=O)C[C@@H]1CO1, C8H12O3 (isolated molecules, Å, at the energy minimum)

Vibrational wavenumbers, cm⁻¹: 50, 76, 83, 89, 129, 155, 177, 191, 258, 321, 326, 395, 402, 482, 514, 599, 715, 777, 815, 831, 850, 870, 932, 956, 972, 999, 1018, 1074, 1116, 1122, 1160, 1177, 1183, 1196, 1215, 1262, 1285, 1298, 1348, 1372, 1383, 1404, 1423, 1455, 1467, 1476, 1478, 1486, 1533, 1774, 1779, 2909, 3023, 3028, 3044, 3060, 3096, 3112, 3115, 3118, 3155, 3165, 3212
Zero-point energy: 499.4 kJ/mol
Entropy at 298.15 K (vibrations below 60 cm^-1 counted as 60): 451.7 J/(mol K)
Rotational constants (GHz): 1.296, 0.933, 0.651

23
CC(=O)C[C@@H](C=O)C[C@@H]1CO1 C8H12O3
C -1.714 -0.549 1.919
H -0.694 1.282 0.091
H 1.158 3.216 -0.061
O -2.598 -1.289 1.560
C 1.404 1.162 0.500
C -0.338 -0.490 1.310
C 1.673 2.323 -0.414
H -0.948 -1.542 -3.252
C -0.045 0.955 0.903
C -0.297 -1.432 -2.395
C -0.862 -1.105 -1.089
O 2.280 0.431 0.905
H -1.884 0.158 2.753
H -0.231 1.629 1.747
H -0.533 -2.466 0.500
H 2.741 2.504 -0.490
H 0.643 -1.968 -2.437
H 0.363 -0.739 2.113
O -0.202 -0.099 -1.883
H 0.908 -1.596 -0.038
H -1.935 -0.966 -1.024
H 1.265 2.074 -1.395
C -0.155 -1.495 0.175